Proton affinities, calculated (gas phase, 298.15 K, ±2 kJ/mol)

O=CC1NC1[N+](=O)[O-]

| ion formed | atom | proton affinity (kJ/mol) |
| --- | --- | --- |
| O=CC1[NH2+]C1[N+](=O)[O-] | N | 816.1 |

CC(=O)CCC(O)C1CC1

| ion formed | atom | proton affinity (kJ/mol) |
| --- | --- | --- |
| CC(=[OH+])CCC(O)C1CC1 | O | 912.4 |

CON1CC(CN)CC1=O

| ion formed | atom | proton affinity (kJ/mol) |
| --- | --- | --- |
| CON1CC(CN)CC1=[OH+] | O | 920.6 |
| CON1CC(C[NH3+])CC1=O | N | 920.1 |